**Computed tautomers (isolated molecules, 298.15 K, machine-learned potential, ±0.4 kcal/mol)**

tautomer A: tautomer B, ΔH (A to B) (kcal/mol), ΔG (A to B) (kcal/mol)
- O=CC1=C(O)OC(O)C1: O=CC1CC(O)OC1=O, -8.6, -8.6
- O=C1OC(O)CC1=CO: O=CC1CC(O)OC1=O, 0.4, 0.5
- CSc1ncc(S(C)(=O)=O)[nH]1: CSc1nc(S(C)(=O)=O)c[nH]1, -0.7, -0.8
- C#CC=C(O)C=CCO: C#CCC(=O)C=CCO, -0.7, -1.4
- OC1=CCC(S)CC1O: O=C1CCC(S)CC1O, -11.3, -11.2
- OC1=CC(S)CCC1O: O=C1CCC(S)CC1O, -10.4, -10.6
- O=C1CC(S)CCC1O: O=C1CCC(S)CC1O, 0.1, 0.1
- OC1=C(O)CC(S)CC1: O=C1CCC(S)CC1O, -8.7, -8.6
- C=C(O)Nc1ccc2cc(C(C)C)oc2c1: CC(=O)Nc1ccc2cc(C(C)C)oc2c1, -24.7, -25.1
- CC(O)=Nc1ccc2cc(C(C)C)oc2c1: CC(=O)Nc1ccc2cc(C(C)C)oc2c1, -10.9, -11.3
- CC=C1N=CC(S(C)(=O)=O)=CN1: CCc1ncc(S(C)(=O)=O)cn1, -18.4, -18.1